Distorted molecules, calculated positions (Å) and forces (kcal/mol/Å, ±0.2). Atoms in the order of the SMILES, hydrogens last

OB(O)[C@H]1CC[C@H](CCl)C1

Energy above the relaxed shape: 93.3 kcal/mol

| atom | x (Å) | y (Å) | z (Å) | Fx (kcal/mol/Å) | Fy (kcal/mol/Å) | Fz (kcal/mol/Å) |
| --- | --- | --- | --- | --- | --- | --- |
| O1 | 0.372 | -2.309 | 2.842 | -5.8 | 92.8 | -82.6 |
| B2 | -0.189 | -0.971 | 2.128 | -49.0 | -150.0 | 222.7 |
| O3 | -1.187 | -0.617 | 3.075 | 127.4 | -107.5 | 14.4 |
| C4 | 0.230 | -0.468 | 0.877 | 20.3 | 100.4 | -32.4 |
| C5 | 0.495 | -1.399 | -0.256 | 150.9 | 74.0 | -33.0 |
| C6 | 0.637 | -0.331 | -1.448 | 55.4 | 26.9 | -27.2 |
| C7 | -0.510 | 0.693 | -1.196 | 80.9 | 31.1 | 31.2 |
| C8 | 0.006 | 2.204 | -1.458 | -7.3 | -57.1 | -14.2 |
| Cl9 | 0.519 | 2.408 | -3.181 | -3.2 | -1.2 | 6.6 |
| C10 | -0.851 | 0.535 | 0.389 | 56.2 | 48.2 | -75.9 |
| H11 | 1.044 | -2.404 | 2.149 | 7.1 | -25.2 | 15.5 |
| H12 | -1.665 | -0.014 | 2.697 | -108.7 | 131.3 | -64.9 |
| H13 | 1.150 | 0.232 | 1.255 | -33.9 | -39.6 | -32.6 |
| H14 | 1.615 | -1.817 | -0.107 | -66.7 | 1.5 | -10.4 |
| H15 | -0.230 | -2.029 | -0.590 | -45.3 | -51.8 | 0.6 |
| H16 | 1.657 | 0.304 | -1.447 | -42.5 | -36.9 | 16.1 |
| H17 | 0.709 | -0.696 | -2.553 | -16.0 | 2.5 | 47.4 |
| H18 | -1.220 | 0.349 | -1.882 | -45.3 | 9.0 | -14.7 |
| H19 | -0.821 | 2.869 | -1.318 | -3.2 | 13.9 | 6.3 |
| H20 | 0.912 | 2.431 | -0.875 | -16.1 | -2.8 | 0.7 |
| H21 | -1.790 | 0.166 | 0.283 | -66.1 | -35.7 | 17.2 |
| H22 | -0.941 | 1.581 | 0.769 | 10.9 | -24.1 | 9.3 |

Bond to hydrogen, length, relaxed length, force on H away from its neighbour:
O1–H11 0.970 0.957 -3.7
O3–H12 0.857 0.957 181.6
C4–H13 1.216 1.098 -58.6
C5–H14 1.205 1.090 -63.8
C5–H15 1.017 1.094 64.2
C6–H16 1.202 1.092 -55.6
C6–H17 1.166 1.087 -46.7
C7–H18 1.045 1.090 37.4
C8–H19 1.070 1.086 11.9
C8–H20 1.101 1.089 -13.5
C10–H21 1.014 1.092 72.4
C10–H22 1.117 1.092 -20.3

BrC/C=C/Oc1ccccc1

Energy above the relaxed shape: 43.3 kcal/mol

| atom | x (Å) | y (Å) | z (Å) | Fx (kcal/mol/Å) | Fy (kcal/mol/Å) | Fz (kcal/mol/Å) |
| --- | --- | --- | --- | --- | --- | --- |
| Br1 | -1.011 | -4.062 | 2.577 | -1.1 | 6.1 | 1.9 |
| C2 | -1.692 | -2.166 | 2.664 | -45.2 | -63.9 | 62.8 |
| C3 | -1.813 | -1.657 | 1.384 | 3.2 | 76.7 | -110.6 |
| C4 | -1.055 | -0.594 | 0.998 | 54.9 | 0.9 | 14.3 |
| O5 | -1.090 | 0.005 | -0.251 | -97.2 | -45.1 | 45.4 |
| C6 | -0.087 | 0.669 | -0.724 | 93.1 | 0.8 | -22.9 |
| C7 | 1.220 | 0.062 | -0.564 | -2.8 | 102.4 | -44.3 |
| C8 | 2.332 | 0.701 | -1.081 | -78.7 | 87.6 | -69.4 |
| C9 | 2.122 | 1.930 | -1.986 | -29.2 | -132.0 | 113.2 |
| C10 | 0.847 | 2.330 | -2.085 | -7.9 | 75.0 | -59.5 |
| C11 | -0.278 | 1.787 | -1.526 | 80.4 | -72.6 | 48.9 |
| H12 | -1.028 | -1.680 | 3.319 | 19.3 | 15.8 | 12.2 |
| H13 | -2.681 | -2.305 | 3.176 | 22.7 | 2.1 | -9.3 |
| H14 | -2.529 | -1.958 | 0.593 | 6.5 | -7.3 | 23.9 |
| H15 | -0.153 | -0.213 | 1.617 | -40.6 | -12.7 | -17.6 |
| H16 | 1.407 | -0.760 | -0.025 | -0.2 | -70.7 | 44.3 |
| H17 | 3.281 | 0.343 | -1.072 | 58.9 | -29.9 | 11.8 |
| H18 | 2.939 | 2.316 | -2.414 | 58.7 | 39.0 | -38.0 |
| H19 | 0.708 | 3.208 | -2.750 | -4.5 | -11.5 | 10.4 |
| H20 | -1.206 | 2.097 | -1.656 | -90.1 | 39.2 | -17.6 |

Bond to hydrogen, length, relaxed length, force on H away from its neighbour:
C2–H12 1.052 1.085 27.1
C2–H13 1.122 1.084 -24.5
C3–H14 1.109 1.082 -19.3
C4–H15 1.158 1.084 -45.2
C7–H16 1.001 1.079 81.9
C8–H17 1.014 1.081 65.8
C9–H18 1.000 1.080 79.3
C10–H19 1.110 1.080 -14.8
C11–H20 0.987 1.080 99.3

CS(=O)(=O)c1ccc(OC(F)(F)F)[nH]1

Energy above the relaxed shape: 3.5 kcal/mol

| atom | x (Å) | y (Å) | z (Å) | Fx (kcal/mol/Å) | Fy (kcal/mol/Å) | Fz (kcal/mol/Å) |
| --- | --- | --- | --- | --- | --- | --- |
| C1 | 1.864 | 0.670 | -2.363 | 65.5 | -1.1 | 52.5 |
| S2 | 1.821 | -0.848 | -1.465 | 1.5 | -0.2 | 1.1 |
| O3 | 1.720 | -1.910 | -2.416 | -0.2 | 0.4 | -0.1 |
| O4 | 2.875 | -0.809 | -0.491 | 0.0 | -0.4 | 0.3 |
| C5 | 0.342 | -0.774 | -0.560 | 0.3 | 0.0 | -0.2 |
| C6 | -0.961 | -1.042 | -0.911 | -0.1 | 0.1 | 0.0 |
| C7 | -1.762 | -0.790 | 0.229 | 0.2 | 0.1 | 0.5 |
| C8 | -0.901 | -0.378 | 1.217 | -0.5 | -0.3 | -0.5 |
| O9 | -1.130 | -0.079 | 2.535 | 0.0 | 0.2 | 0.2 |
| C10 | -1.624 | 1.165 | 2.773 | -0.3 | 0.0 | 0.1 |
| F11 | -0.825 | 2.114 | 2.294 | 0.3 | 0.2 | -0.2 |
| F12 | -1.721 | 1.306 | 4.077 | 0.0 | -0.2 | 0.1 |
| F13 | -2.822 | 1.339 | 2.230 | 0.0 | -0.1 | 0.0 |
| N14 | 0.369 | -0.354 | 0.745 | -0.7 | 0.0 | -0.3 |
| H15 | 1.088 | 0.695 | -2.992 | -68.2 | 2.2 | -55.2 |
| H16 | 1.833 | 1.499 | -1.660 | 1.2 | -0.7 | 0.3 |
| H17 | 2.804 | 0.669 | -2.912 | 0.4 | -0.2 | 1.4 |
| H18 | -1.287 | -1.392 | -1.874 | -0.1 | -0.1 | -0.2 |
| H19 | -2.826 | -0.900 | 0.327 | 0.0 | 0.0 | 0.0 |
| H20 | 1.209 | -0.185 | 1.272 | 0.7 | 0.1 | 0.3 |

Bond to hydrogen, length, relaxed length, force on H away from its neighbour:
C1–H15 0.999 1.085 87.8
C1–H16 1.087 1.087 -0.4
C1–H17 1.089 1.089 -0.4
C6–H18 1.075 1.075 0.2
C7–H19 1.074 1.074 0.0
N14–H20 1.006 1.006 0.8

COC/C(CC(F)(F)F)=N/O

Energy above the relaxed shape: 8.3 kcal/mol

| atom | x (Å) | y (Å) | z (Å) | Fx (kcal/mol/Å) | Fy (kcal/mol/Å) | Fz (kcal/mol/Å) |
| --- | --- | --- | --- | --- | --- | --- |
| C1 | -1.474 | 0.330 | 2.218 | -115.0 | -72.0 | 7.5 |
| O2 | -1.823 | -0.167 | 0.941 | -1.9 | -2.1 | -3.5 |
| C3 | -0.855 | -1.062 | 0.434 | -0.4 | 0.0 | 0.0 |
| C4 | 0.405 | -0.345 | 0.036 | 0.8 | 0.0 | 0.2 |
| C5 | 0.319 | 0.781 | -0.953 | -0.9 | -0.1 | -0.5 |
| C6 | 0.401 | 0.305 | -2.383 | -0.2 | 0.0 | 0.4 |
| F7 | 1.553 | -0.309 | -2.650 | 0.1 | -0.2 | 0.0 |
| F8 | 0.286 | 1.333 | -3.230 | 0.1 | 0.2 | -0.1 |
| F9 | -0.583 | -0.560 | -2.675 | 0.1 | 0.2 | 0.0 |
| N10 | 1.479 | -0.720 | 0.620 | -0.5 | -0.1 | 0.2 |
| O11 | 2.595 | 0.001 | 0.190 | 0.8 | -0.2 | 0.2 |
| H12 | -0.659 | 0.841 | 2.191 | 121.7 | 76.3 | -5.2 |
| H13 | -2.289 | 0.969 | 2.541 | -2.0 | -1.4 | 0.6 |
| H14 | -1.347 | -0.488 | 2.931 | -2.5 | -1.2 | 0.6 |
| H15 | -0.603 | -1.835 | 1.165 | -0.1 | 0.3 | -0.2 |
| H16 | -1.306 | -1.527 | -0.441 | 0.1 | 0.0 | 0.3 |
| H17 | 1.125 | 1.492 | -0.799 | 0.3 | 0.2 | -0.1 |
| H18 | -0.642 | 1.281 | -0.837 | 0.3 | -0.2 | -0.1 |
| H19 | 3.303 | -0.391 | 0.707 | -0.6 | 0.3 | -0.3 |

Bond to hydrogen, length, relaxed length, force on H away from its neighbour:
C1–H12 0.962 1.093 143.7
C1–H13 1.085 1.085 0.9
C1–H14 1.093 1.093 1.0
C3–H15 1.093 1.093 -0.4
C3–H16 1.089 1.089 -0.3
C5–H17 1.086 1.086 0.3
C5–H18 1.089 1.089 -0.4
O11–H19 0.960 0.960 -0.7

C[Si](C)(C)/N=C/C=C\OC(F)(F)F

Energy above the relaxed shape: 83.4 kcal/mol

| atom | x (Å) | y (Å) | z (Å) | Fx (kcal/mol/Å) | Fy (kcal/mol/Å) | Fz (kcal/mol/Å) |
| --- | --- | --- | --- | --- | --- | --- |
| C1 | 0.949 | 1.383 | -2.948 | -78.3 | 132.3 | -27.8 |
| Si2 | -0.047 | 1.581 | -1.282 | 66.2 | 1.5 | -55.8 |
| C3 | -1.242 | 2.872 | -1.557 | -63.0 | -16.5 | 110.8 |
| C4 | 1.130 | 2.127 | 0.016 | 105.4 | 15.8 | -43.9 |
| N5 | -0.655 | 0.016 | -0.968 | -17.5 | -1.5 | 28.6 |
| C6 | -0.422 | -0.591 | 0.140 | -122.5 | -111.5 | -157.0 |
| C7 | -1.000 | -2.022 | 0.240 | -37.9 | -5.3 | -2.6 |
| C8 | -0.757 | -2.841 | 1.300 | 14.5 | 74.7 | -39.6 |
| O9 | 0.200 | -2.351 | 2.190 | -39.2 | -69.8 | 42.5 |
| C10 | 0.203 | -3.280 | 3.330 | -32.5 | 203.3 | 7.0 |
| F11 | -0.948 | -3.386 | 3.981 | -19.2 | 18.2 | 0.7 |
| F12 | 1.050 | -2.654 | 4.115 | 18.5 | -15.9 | 20.8 |
| F13 | 0.489 | -4.381 | 2.983 | 68.7 | -164.8 | -47.7 |
| H14 | 1.654 | 0.702 | -2.879 | 81.7 | -76.2 | 4.6 |
| H15 | 0.279 | 1.154 | -3.828 | 12.6 | 1.0 | 24.0 |
| H16 | 1.465 | 2.453 | -3.294 | -27.3 | -60.2 | 26.0 |
| H17 | -0.967 | 3.870 | -1.708 | 14.9 | 29.8 | -2.9 |
| H18 | -2.097 | 2.633 | -2.078 | -34.8 | -14.2 | -48.8 |
| H19 | -1.885 | 2.805 | -0.463 | 43.5 | 15.9 | -50.4 |
| H20 | 1.720 | 3.120 | -0.222 | -38.5 | -34.7 | 9.4 |
| H21 | 0.760 | 2.153 | 0.970 | -26.0 | 10.7 | 56.5 |
| H22 | 2.071 | 1.457 | 0.122 | -36.3 | 10.4 | -9.0 |
| H23 | 0.217 | -0.386 | 0.806 | 107.5 | 52.4 | 122.1 |
| H24 | -1.827 | -2.370 | -0.507 | 42.6 | 22.1 | 30.8 |
| H25 | -1.283 | -3.730 | 1.534 | -3.0 | -17.3 | 1.5 |

Bond to hydrogen, length, relaxed length, force on H away from its neighbour:
C1–H14 0.983 1.091 111.8
C1–H15 1.129 1.090 -26.4
C1–H16 1.237 1.091 -70.7
C3–H17 1.046 1.092 32.8
C3–H18 1.029 1.090 56.9
C3–H19 1.271 1.091 -66.2
C4–H20 1.179 1.092 -50.4
C4–H21 1.024 1.091 62.3
C4–H22 1.160 1.092 -36.3
C6–H23 0.945 1.096 170.0
C7–H24 1.167 1.080 -56.5
C8–H25 1.059 1.080 16.3

CS/C=C(\C1CC1)S(C)(=O)=O

Energy above the relaxed shape: 5.0 kcal/mol

| atom | x (Å) | y (Å) | z (Å) | Fx (kcal/mol/Å) | Fy (kcal/mol/Å) | Fz (kcal/mol/Å) |
| --- | --- | --- | --- | --- | --- | --- |
| C1 | 3.855 | -0.002 | 0.223 | 17.9 | 27.3 | 0.6 |
| S2 | 2.359 | 0.647 | -0.539 | -2.8 | -4.9 | 5.8 |
| C3 | 1.172 | -0.305 | 0.325 | 32.6 | 25.0 | -13.7 |
| C4 | -0.121 | -0.136 | 0.155 | -22.9 | -5.7 | -6.3 |
| C5 | -0.707 | 0.776 | -0.843 | -21.2 | -19.9 | -19.1 |
| C6 | -0.522 | 2.229 | -0.739 | -6.1 | 16.1 | 27.2 |
| C7 | -1.899 | 1.677 | -0.505 | -6.8 | -13.3 | 3.3 |
| S8 | -1.126 | -1.200 | 1.117 | -35.5 | 9.7 | 26.9 |
| C9 | -2.080 | -2.117 | -0.082 | 19.3 | -15.0 | 16.0 |
| O10 | -0.314 | -2.106 | 1.883 | 2.7 | 1.2 | -10.5 |
| O11 | -2.077 | -0.379 | 1.852 | 14.1 | -11.3 | -14.5 |
| H12 | 4.704 | 0.514 | -0.252 | -9.2 | -3.1 | -0.4 |
| H13 | 3.974 | -1.040 | 0.030 | -1.0 | -19.5 | 0.1 |
| H14 | 3.940 | 0.241 | 1.285 | -7.8 | -4.6 | -3.1 |
| H15 | 1.541 | -0.977 | 1.045 | 9.8 | -20.3 | 16.3 |
| H16 | -0.690 | 0.381 | -1.868 | -1.2 | 2.1 | 10.2 |
| H17 | -0.388 | 2.782 | -1.632 | 7.9 | 9.2 | -12.3 |
| H18 | 0.000 | 2.569 | 0.149 | 0.1 | 3.4 | -6.2 |
| H19 | -2.290 | 1.586 | 0.522 | 8.4 | 4.2 | -16.9 |
| H20 | -2.659 | 1.797 | -1.289 | 11.3 | -0.2 | 9.9 |
| H21 | -2.769 | -2.754 | 0.483 | 3.7 | 6.3 | -2.0 |
| H22 | -2.592 | -1.416 | -0.692 | -11.6 | 12.4 | -11.5 |
| H23 | -1.393 | -2.732 | -0.662 | -1.7 | 0.9 | -0.1 |

Bond to hydrogen, length, relaxed length, force on H away from its neighbour:
C1–H12 1.101 1.087 -8.4
C1–H13 1.062 1.085 18.9
C1–H14 1.093 1.087 -4.6
C3–H15 1.052 1.082 27.6
C5–H16 1.099 1.085 -10.3
C6–H17 1.059 1.079 16.2
C6–H18 1.085 1.080 -4.0
C7–H19 1.103 1.078 -19.1
C7–H20 1.098 1.080 -14.9
C9–H21 1.095 1.088 -7.0
C9–H22 1.061 1.087 20.4
C9–H23 1.089 1.086 -1.5